## Reaction enthalpies from bond strengths, calculated (isolated molecules, 298.15 K, bond dissociation enthalpies in kJ/mol, ±1.9 kJ/mol)

CSc1cnco1 + hydrogen chloride (Cl) -> chloromethane (CCl) + Sc1cnco1; broken C-S in CSc1cnco1 254, Cl-H in hydrogen chloride (Cl) 431; formed C-Cl in chloromethane (CCl) 350, S-H in Sc1cnco1 312; ΔH 685 - 662 = 23 kJ/mol